## Reaction thermochemistry, computed (gas phase, 298.15 K, ±0.6 kcal/mol)

reaction: reaction enthalpy (kcal/mol) | Gibbs energy of reaction (kcal/mol) | log10 K
- N#CCNC(=O)OCN + methane, C -> hydrogen cyanide, C#N + CCNC(=O)OCN: 5.0 | 4.3 | -3.2
- N#CCNC(=O)OCN + water, O -> NCOC(=O)NCC(N)=O: -22.4 | -10.7 | 7.8